Bonds broken and formed, calculated (isolated molecules, 298.15 K, bond dissociation enthalpies in kJ/mol, ±2 kJ/mol):

COC(=O)BCCC(C)=O + hydrogen chloride, Cl → CC(=O)CCl + CBC(=O)OC
Broken: C-C in COC(=O)BCCC(C)=O 315, Cl-H in hydrogen chloride, Cl 431
Formed: C-Cl in CC(=O)CCl 319, C-H in CBC(=O)OC 398
ΔH = 746 - 717 = 29 kJ/mol